**Proton affinities (calculated, isolated molecules, 298.15 K, ±0.6 kcal/mol)**

CC(C)(C)c1ccc([N+](=O)[O-])nn1

ion formed,atom,proton affinity (kcal/mol)
CC(C)(C)c1ccc([N+](=O)[O-])n[nH+]1,N,214.6
CC(C)(C)c1ccc([N+](=O)[O-])[nH+]n1,N,211.5

CC(=O)NCC(N)CC(F)(F)F

ion formed,atom,proton affinity (kcal/mol)
CC(=O)NCC([NH3+])CC(F)(F)F,N,228.2